**Isomers, calculated (gas phase, 298.15 K, ±0.2 kcal/mol)**

**C6H14BrN3O**

isomer	relative enthalpy (kcal/mol)
CN[C@H]1C[C@@H](N)N(CO)[C@H]1Br	3.1
CN[C@H]1C[C@H](N)N(CO)[C@@H]1Br	2.7
CN[C@H]1C[C@@H](N)N(CO)[C@@H]1Br	2.4
CN[C@H]1C[C@H](N)N(CO)[C@H]1Br	0.0

**C14H25ClN2OS**

isomer	relative enthalpy (kcal/mol)
O=C(N[C@H]1CCCCCSC1)N[C@H]1CCCC[C@@H]1Cl	3.6
O=C(N[C@H]1CCCCCSC1)N[C@@H]1CCCC[C@H]1Cl	1.8
O=C(N[C@H]1CCCCCSC1)N[C@H]1CCCC[C@H]1Cl	0.5
O=C(N[C@H]1CCCCCSC1)N[C@@H]1CCCC[C@@H]1Cl	0.0